Distorted molecules, calculated positions (Å), displacements from the relaxed shape (Å), forces (eV/Å, ±0.009) and work on the way back, half of force times distance (eV). Atoms in the order of the SMILES, hydrogens last

C[C@H]1CC[C@@H](CO)CC1

25
positions, displacements, forces, work
C -2.32 -0.77 1.73 -0.21 0.11 0.09 11.24 -14.76 -18.84 2.84
C -1.31 -0.01 0.72 0.07 0.09 0.16 -9.85 -2.97 -6.56 1.00
C -0.27 0.72 1.20 -0.03 -0.01 0.05 2.42 6.65 2.19 0.01
C 0.56 1.61 0.09 0.06 0.08 0.01 -8.02 -3.12 -3.80 0.38
C 0.91 0.62 -1.28 -0.07 -0.07 -0.16 0.74 5.01 6.24 0.70
C 2.13 0.04 -0.95 -0.16 0.07 -0.07 8.72 -5.23 1.80 0.94
O 2.35 -1.23 0.14 0.07 -0.19 0.01 -1.95 4.72 2.16 0.51
C -0.09 -0.30 -1.64 0.05 -0.09 0.00 -8.54 6.54 5.17 0.51
C -0.91 -0.96 -0.48 -0.07 0.05 0.06 -1.31 -0.24 -3.50 0.07
H -1.16 -1.67 2.29 0.26 -0.08 0.18 -3.09 1.89 -1.01 0.57
H -2.47 -0.33 2.38 0.03 -0.10 -0.03 -5.38 13.02 19.23 1.02
H -2.97 -1.54 1.32 -0.03 -0.08 0.10 -0.08 0.66 -0.02 0.03
H -2.09 0.63 0.04 0.00 0.03 -0.06 1.54 -0.31 1.88 0.06
H -0.77 1.39 2.04 -0.13 -0.03 0.14 1.33 -0.59 -1.66 0.19
H 0.34 0.12 1.77 -0.09 0.07 0.09 1.96 -1.43 1.03 0.09
H 1.37 1.99 0.49 0.02 -0.07 -0.02 3.78 2.07 1.56 0.05
H -0.24 2.40 -0.42 -0.05 0.11 -0.12 2.16 -1.56 1.82 0.25
H 1.38 1.36 -1.88 0.16 -0.04 0.04 -0.85 0.90 -1.85 0.12
H 3.12 0.59 -0.56 0.05 -0.11 0.10 -2.85 -0.09 -1.07 0.12
H 2.54 -0.52 -1.84 -0.04 0.03 -0.05 -0.47 0.38 0.77 0.00
H 2.21 -0.64 1.07 -0.03 -0.03 0.09 0.59 -2.66 -3.65 0.13
H -0.95 0.34 -2.17 -0.06 -0.08 -0.04 1.55 -1.01 0.85 0.02
H 0.25 -0.75 -2.37 0.00 0.14 0.03 3.05 -6.24 -7.05 0.54
H -1.72 -1.54 -1.28 -0.05 0.04 -0.31 1.47 1.41 3.40 0.54
H -0.31 -1.60 0.03 -0.17 0.12 0.13 1.85 -3.03 0.92 0.28

Sum of the work: 10.99 eV. Energy above the relaxed shape: 11.34 eV

FC(F)(F)C1=C[C@@H]1C1CC1

17
positions, displacements, forces, work
F -1.66 -1.58 2.48 0.04 -0.05 0.01 0.44 1.15 -0.12 0.02
C -1.08 -0.45 1.98 0.05 -0.01 0.01 -2.50 0.49 0.41 0.06
F 0.14 -0.37 2.41 0.01 0.02 0.00 1.24 0.05 0.73 -0.01
F -1.77 0.67 2.49 -0.01 0.05 0.00 0.85 -1.68 -0.38 0.05
C -1.17 -0.42 0.53 0.02 0.00 0.03 -0.98 -1.06 -3.55 0.06
C -1.58 -1.02 -0.61 -0.01 -0.02 -0.02 1.93 3.43 3.43 0.08
C -0.90 0.34 -0.76 -0.02 0.00 0.00 1.05 -2.11 0.81 0.01
C 0.51 0.42 -1.29 -0.01 -0.03 0.00 0.09 0.35 -0.83 0.01
C 1.66 -0.33 -0.68 0.03 0.00 -0.02 -1.73 -0.35 1.86 0.04
C 1.55 1.16 -0.51 -0.02 0.00 -0.03 0.03 -0.34 0.29 0.00
H -2.01 -1.82 -1.08 0.03 0.01 0.00 -0.92 -1.66 -0.94 0.02
H -1.50 1.17 -0.97 0.01 -0.02 0.02 -0.85 1.14 -0.30 0.02
H 0.58 0.58 -2.37 0.01 -0.01 -0.01 -0.15 -0.14 0.35 0.00
H 1.39 -0.96 0.21 0.00 -0.01 0.02 0.40 0.69 -0.90 0.01
H 2.38 -0.73 -1.30 -0.02 0.00 0.01 0.94 -0.47 -0.86 0.01
H 2.28 1.75 -1.02 -0.01 -0.02 -0.03 0.21 0.37 -0.31 0.00
H 1.27 1.51 0.46 0.00 -0.01 -0.03 -0.06 0.15 0.32 0.01

Sum of the work: 0.40 eV. Energy above the relaxed shape: 0.39 eV

O=C(Cl)/C=C\[C@@H](O)c1ccncc1

21
positions, displacements, forces, work
O -1.23 -2.25 1.28 -0.02 0.01 0.01 5.56 -4.38 -2.05 0.09
C -0.12 -3.03 0.93 0.10 -0.18 -0.06 -5.51 8.17 2.32 1.08
Cl -0.16 -4.62 1.16 0.03 0.01 0.09 -0.03 -2.95 0.12 0.01
C 1.12 -2.35 0.55 0.04 -0.05 -0.01 -0.98 0.76 0.75 0.04
C 1.44 -1.04 0.70 0.05 -0.04 0.06 -2.77 0.46 -1.35 0.12
C 0.44 0.23 1.07 -0.10 0.09 -0.05 3.86 -4.26 2.53 0.45
O 1.39 1.04 1.71 -0.06 0.02 -0.06 0.54 0.00 -0.03 0.02
C -0.18 0.83 -0.05 -0.04 0.04 0.01 1.51 -0.95 -1.00 0.05
C 0.61 1.57 -0.91 0.05 -0.08 -0.01 -3.28 2.58 -0.95 0.18
C -0.20 2.33 -1.90 -0.10 0.11 0.08 5.80 -0.18 -1.73 0.37
N -1.39 2.19 -2.31 -0.01 0.20 -0.04 -3.69 -2.74 4.50 0.35
C -2.10 1.29 -1.32 -0.05 0.12 0.14 5.55 -0.33 -0.80 0.21
C -1.45 0.41 -0.34 0.03 -0.14 0.01 -1.65 5.83 -4.18 0.45
H 1.86 -2.99 0.18 0.06 0.02 -0.02 1.19 -0.90 -0.55 -0.03
H 2.35 -0.81 0.17 -0.02 -0.12 -0.14 0.53 0.68 0.45 0.08
H -0.23 -0.23 1.78 -0.01 -0.01 -0.04 -0.42 0.30 0.01 0.00
H 0.92 1.76 2.10 -0.03 -0.01 0.01 -0.40 1.02 0.55 0.00
H 1.62 1.87 -0.67 0.02 -0.02 0.03 -0.10 -0.16 -0.12 0.00
H 0.36 2.89 -2.69 -0.07 0.00 -0.04 0.21 0.05 1.14 0.03
H -2.92 1.05 -1.79 0.17 0.05 -0.08 -4.71 -1.15 -1.20 0.38
H -2.07 -0.14 0.24 0.00 -0.02 -0.02 -1.19 -1.86 1.59 0.00

Sum of the work: 3.87 eV. Energy above the relaxed shape: 4.22 eV

COCOC(=O)OCP(C)C

24
positions, displacements, forces, work
C -3.67 1.51 1.47 -0.01 -0.01 -0.05 0.28 0.06 1.84 0.05
O -2.56 2.28 1.07 0.00 -0.03 -0.03 -0.53 1.01 0.05 0.02
C -1.38 1.79 1.47 -0.03 0.02 0.04 1.02 -0.26 -2.33 0.06
O -1.16 0.59 0.61 -0.01 0.00 0.01 -0.56 0.52 0.57 -0.01
C -0.06 -0.04 0.85 -0.04 0.01 -0.01 2.73 0.49 1.67 0.06
O 0.83 0.26 1.65 0.02 -0.02 -0.03 -1.65 0.08 -0.72 0.01
O 0.04 -1.08 0.06 0.00 0.03 0.00 -0.85 -1.19 -1.06 0.02
C 1.19 -1.90 0.15 -0.06 0.00 0.00 1.05 0.16 -0.08 0.03
P 2.46 -1.58 -1.18 -0.02 0.00 0.01 -0.22 -0.52 -0.25 0.00
C 1.36 -1.79 -2.65 -0.02 -0.02 0.00 1.64 1.83 -0.57 0.03
C 2.60 0.24 -1.15 0.03 -0.01 -0.03 -2.24 1.01 1.83 0.07
H -4.57 2.09 1.34 -0.01 -0.01 0.02 -0.01 0.08 -0.26 0.00
H -3.70 0.59 0.92 0.00 0.01 -0.05 -0.20 -0.47 -0.12 0.00
H -3.57 1.32 2.59 0.03 0.01 0.00 -0.27 -0.13 -1.10 0.00
H -1.28 1.47 2.48 0.02 0.02 0.01 -0.21 -0.31 1.12 0.00
H -0.59 2.48 1.19 -0.01 -0.01 -0.01 -0.20 0.00 0.31 0.00
H 0.90 -2.95 0.08 -0.03 -0.01 0.00 -0.25 0.18 -0.13 0.00
H 1.68 -1.75 1.11 -0.04 -0.02 -0.01 -0.05 0.07 0.09 0.00
H 1.93 -1.42 -3.56 0.01 0.02 -0.02 -0.58 -0.43 0.98 0.02
H 0.48 -1.18 -2.54 0.02 0.00 0.01 -0.43 -0.03 -0.02 0.00
H 1.17 -2.81 -2.78 0.05 0.01 0.00 -0.52 -1.34 -0.22 0.02
H 3.03 0.55 -0.16 0.02 -0.01 0.01 -0.25 -0.20 -0.88 0.01
H 1.56 0.75 -1.22 -0.03 0.03 0.00 1.54 -0.81 0.11 0.04
H 3.19 0.62 -1.94 -0.02 0.02 -0.01 0.76 0.18 -0.80 0.00

Sum of the work: 0.43 eV. Energy above the relaxed shape: 0.44 eV

CC(=O)CN(C)/C=C\c1ccc(F)cc1

29
positions, displacements, forces, work
C -1.09 1.74 1.16 0.01 -0.10 0.03 -1.59 4.28 -0.93 0.24
C -1.35 1.06 -0.15 -0.01 -0.02 -0.01 0.70 0.02 0.09 0.00
O -2.36 0.45 -0.36 -0.01 0.01 0.00 -1.17 -0.62 -0.27 0.00
C -0.26 1.16 -1.19 -0.04 0.00 -0.01 2.20 -1.26 0.97 0.05
N -0.26 0.22 -2.28 0.02 0.04 -0.05 0.22 -0.45 1.13 0.04
C -1.19 0.48 -3.31 -0.01 -0.06 0.01 -0.82 4.71 0.10 0.14
C -0.17 -1.12 -1.99 0.04 0.04 -0.06 -0.07 -0.29 0.49 0.02
C 0.20 -1.74 -0.86 0.01 0.08 -0.03 -0.60 -2.70 0.54 0.12
C 0.67 -1.34 0.46 -0.02 -0.03 0.00 0.36 1.00 0.84 0.02
C -0.01 -1.63 1.69 0.00 -0.03 0.05 -1.34 -1.44 -4.98 0.10
C 0.48 -1.21 2.86 0.03 -0.04 -0.02 -1.47 -0.24 3.81 0.06
C 1.58 -0.47 2.97 -0.04 -0.03 0.04 4.34 1.93 -2.93 0.17
F 2.16 0.01 4.08 0.10 0.02 -0.05 -0.99 -0.53 0.10 0.06
C 2.33 -0.19 1.76 -0.03 -0.04 -0.04 0.03 0.59 2.98 0.07
C 1.87 -0.61 0.56 -0.02 -0.01 -0.01 0.28 -0.10 -1.33 0.00
H -0.74 2.88 0.94 0.02 0.02 0.04 -0.71 -2.46 0.30 0.03
H -2.04 1.85 1.74 -0.03 -0.03 0.02 1.16 -0.51 -0.40 0.01
H -0.28 1.32 1.66 0.03 -0.03 -0.03 1.26 -1.01 1.14 -0.02
H 0.75 1.11 -0.65 0.02 0.00 0.00 -1.39 0.08 -0.72 0.01
H -0.28 2.11 -1.63 0.00 -0.05 -0.01 -0.15 1.70 -0.56 0.04
H -1.02 1.55 -3.67 -0.09 0.02 0.02 0.28 -1.13 0.09 0.02
H -2.23 0.60 -3.02 0.00 0.07 0.00 -0.28 -0.99 0.30 0.03
H -1.03 -0.13 -4.13 0.01 0.04 0.01 0.10 -1.62 -1.78 0.04
H -0.53 -1.77 -2.78 0.01 0.01 -0.02 0.11 0.08 -0.12 0.00
H 0.04 -2.86 -0.89 -0.06 0.04 0.01 0.17 1.22 -0.29 -0.02
H -0.96 -2.21 1.55 -0.03 -0.05 -0.02 1.12 0.75 0.70 0.04
H -0.04 -1.40 3.78 0.06 -0.02 -0.01 -0.37 -0.30 0.27 0.01
H 3.26 0.38 1.88 -0.02 -0.03 -0.01 -0.45 -0.31 -0.18 -0.01
H 2.52 -0.38 -0.33 0.06 0.02 -0.01 -0.94 -0.43 0.64 0.04

Sum of the work: 1.31 eV. Energy above the relaxed shape: 1.36 eV